Reaction enthalpies from bond strengths, calculated (gas phase, 298.15 K, bond dissociation enthalpies in kJ/mol, ±2 kJ/mol)

C=CC(=O)CC(C)C + hydrogen, [H][H] → C=CC(C)=O + propane, CCC
Broken: C-C in C=CC(=O)CC(C)C 346, H-H in hydrogen, [H][H] 435
Formed: C-H in C=CC(C)=O 405, C-H in propane, CCC 412
ΔH = 781 - 817 = -36 kJ/mol

COC(=O)c1cnccc1C + hydrogen fluoride, F → fluoromethane, CF + 3-methoxycarbonylpyridine, COC(=O)c1cccnc1
Broken: C-C in COC(=O)c1cnccc1C 433, F-H in hydrogen fluoride, F 570
Formed: C-F in fluoromethane, CF 461, C-H in 3-methoxycarbonylpyridine, COC(=O)c1cccnc1 474
ΔH = 1003 - 935 = 68 kJ/mol

CC=CC(=O)N=[N+]=[N-] + hydrogen chloride, Cl → [N-]=[N+]=NC(=O)C=CCl + methane, C
Broken: C-C in CC=CC(=O)N=[N+]=[N-] 435, Cl-H in hydrogen chloride, Cl 431
Formed: C-Cl in [N-]=[N+]=NC(=O)C=CCl 399, C-H in methane, C 438
ΔH = 866 - 837 = 29 kJ/mol